## Calculated conformers (gas phase, atoms numbered as in the SMILES, hydrogens last, machine-learned potential, ±0.4 kJ/mol)

### CCC#CCCCO

conformer,shape,ΔE (kJ/mol)
1,C4-C5-C6-C7 -61°; C5-C6-C7-O8 76°; C6-C7-O8-H20 -52°,0.00
2,C4-C5-C6-C7 61°; C5-C6-C7-O8 -76°; C6-C7-O8-H20 52°,0.79
3,C4-C5-C6-C7 -50°; C5-C6-C7-O8 -54°; C6-C7-O8-H20 78°,2.22
4,C4-C5-C6-C7 -64°; C5-C6-C7-O8 -64°; C6-C7-O8-H20 172°,2.71
5,C4-C5-C6-C7 -65°; C5-C6-C7-O8 -62°; C6-C7-O8-H20 -67°,4.61

### CCC#CCCO

conformer,shape,ΔE (kJ/mol)
1,C4-C5-C6-O7 59°; C5-C6-O7-H17 -54°,0.00
2,C4-C5-C6-O7 -59°; C5-C6-O7-H17 54°,0.22
3,C4-C5-C6-O7 180°; C5-C6-O7-H17 -180°,5.77
4,C4-C5-C6-O7 -180°; C5-C6-O7-H17 -180°,5.83
5,C4-C5-C6-O7 178°; C5-C6-O7-H17 69°,6.29

### CCC#CCOC

conformer,shape,ΔE (kJ/mol)
1,C4-C5-O6-C7 -66°,0.00
2,C4-C5-O6-C7 -66°,0.03
3,C4-C5-O6-C7 -180°,4.63

### CCC#CCOC(C)=O

conformer,shape,ΔE (kJ/mol)
1,C4-C5-O6-C7 180°; C5-O6-C7-C8 -180°,0.00
2,C4-C5-O6-C7 -180°; C5-O6-C7-C8 180°,0.05
3,C4-C5-O6-C7 -81°; C5-O6-C7-C8 176°,0.12
4,C4-C5-O6-C7 81°; C5-O6-C7-C8 -176°,0.21
5,C4-C5-O6-C7 180°; C5-O6-C7-C8 -180°,0.28